## Calculated conformers (isolated molecules, atoms numbered as in the SMILES, hydrogens last, ±0.4 kJ/mol)

### O=C(c1cccc2ncncc12)[C@H]1NC[C@@H]2CCCN[C@@H]2O1

conformer: shape | ΔE (kJ/mol)
1: O1-C2-C3-C4 -158°; O1-C2-C13-N14 -28°; C2 on C13 equatorial; C17 on C16 equatorial; N20 on C21 axial; C15 on C16 axial; O22 on C21 equatorial | 0.00
2: O1-C2-C3-C4 37°; O1-C2-C13-N14 -45°; C2 on C13 equatorial; C17 on C16 equatorial; N20 on C21 axial; C15 on C16 axial; O22 on C21 equatorial | 4.15
3: O1-C2-C3-C4 141°; O1-C2-C13-N14 125°; C2 on C13 equatorial; C17 on C16 equatorial; N20 on C21 axial; C15 on C16 axial; O22 on C21 equatorial | 5.11
4: O1-C2-C3-C4 148°; O1-C2-C13-N14 -87°; C2 on C13 equatorial; C17 on C16 equatorial; N20 on C21 axial; C15 on C16 axial; O22 on C21 equatorial | 5.87
5: O1-C2-C3-C4 -135°; O1-C2-C13-N14 -173°; C2 on C13 equatorial; C17 on C16 equatorial; N20 on C21 axial; C15 on C16 axial; O22 on C21 equatorial | 16.79

### O=C(CC1CCCC1)[C@H]1CCNC1

1: O1-C2-C3-C4 -19°; C2-C3-C4-C5 176°; O1-C2-C9-C10 -9° | 0.00
2: O1-C2-C3-C4 10°; C2-C3-C4-C5 69°; O1-C2-C9-C10 -10° | 0.86
3: O1-C2-C3-C4 68°; C2-C3-C4-C5 63°; O1-C2-C9-C10 -5° | 3.26
4: O1-C2-C3-C4 28°; C2-C3-C4-C5 -176°; O1-C2-C9-C10 130° | 3.72
5: O1-C2-C3-C4 5°; C2-C3-C4-C5 74°; O1-C2-C9-C10 -11° | 3.85

### CC(=O)N[C@H]1O[C@H]1S(C)(=O)=O

1: C1-C2-N4-C5 -178°; C2-N4-C5-O6 118°; O6-C7-S8-C9 -60°; hydrogen bond N4-H···O11 1.99 Å | 0.00
2: C1-C2-N4-C5 -172°; C2-N4-C5-O6 124°; O6-C7-S8-C9 156°; hydrogen bond N4-H···O10 2.03 Å | 9.77
3: C1-C2-N4-C5 -174°; C2-N4-C5-O6 128°; O6-C7-S8-C9 154°; hydrogen bond N4-H···O11 2.04 Å | 10.00
4: C1-C2-N4-C5 10°; C2-N4-C5-O6 101°; O6-C7-S8-C9 -58°; hydrogen bond N4-H···O11 2.02 Å | 15.59

### CN(C)[C@](O)(C#N)C[S@@](C)=O

1: C1-N2-C4-O5 53°; N2-C4-O5-H18 73°; N2-C4-C8-S9 -51°; C4-C8-S9-C10 -165°; hydrogen bond O5-H···O11 1.85 Å | 0.00
2: C1-N2-C4-O5 59°; N2-C4-O5-H18 174°; N2-C4-C8-S9 180°; C4-C8-S9-C10 -89°; hydrogen bond O5-H···O11 1.80 Å | 11.17
3: C1-N2-C4-O5 -67°; N2-C4-O5-H18 101°; N2-C4-C8-S9 -80°; C4-C8-S9-C10 -157°; hydrogen bond O5-H···O11 1.79 Å | 19.27
4: C1-N2-C4-O5 65°; N2-C4-O5-H18 -66°; N2-C4-C8-S9 50°; C4-C8-S9-C10 158° | 22.13
5: C1-N2-C4-O5 -70°; N2-C4-O5-H18 -41°; N2-C4-C8-S9 62°; C4-C8-S9-C10 169° | 22.77

### C=CC[C@H](O)S

1: C1-C2-C3-C4 118°; C2-C3-C4-O5 61°; C3-C4-O5-H13 -168°; C3-C4-S6-H14 50° | 0.00
2: C1-C2-C3-C4 -120°; C2-C3-C4-O5 -61°; C3-C4-O5-H13 -173°; C3-C4-S6-H14 56° | 1.99
3: C1-C2-C3-C4 117°; C2-C3-C4-O5 -172°; C3-C4-O5-H13 -171°; C3-C4-S6-H14 57° | 2.57
4: C1-C2-C3-C4 -123°; C2-C3-C4-O5 -61°; C3-C4-O5-H13 -72°; C3-C4-S6-H14 -177° | 4.03
5: C1-C2-C3-C4 -124°; C2-C3-C4-O5 -170°; C3-C4-O5-H13 -168°; C3-C4-S6-H14 54° | 4.83

14
C=CC[C@H](O)S conformer 1, 0.00 kJ/mol
C 0.72 -0.37 -2.02
C 0.92 -0.08 -0.73
C 0.11 0.93 0.02
C -0.67 0.32 1.19
O 0.27 -0.23 2.08
S -1.94 -0.87 0.67
H -0.05 0.13 -2.59
H 1.34 -1.10 -2.53
H 1.69 -0.59 -0.17
H -0.59 1.43 -0.64
H 0.77 1.68 0.46
H -1.25 1.11 1.68
H -0.20 -0.77 2.71
H -1.13 -1.59 -0.12

14
C=CC[C@H](O)S conformer 2, 1.99 kJ/mol
C 1.52 -1.87 -0.40
C 1.20 -0.59 -0.21
C 0.02 -0.14 0.60
C -0.94 0.68 -0.24
O -0.25 1.82 -0.68
S -2.47 1.10 0.65
H 0.93 -2.67 0.04
H 2.38 -2.16 -1.00
H 1.81 0.19 -0.66
H -0.51 -1.00 1.00
H 0.35 0.48 1.43
H -1.30 0.08 -1.09
H -0.88 2.40 -1.11
H -1.86 1.69 1.68

14
C=CC[C@H](O)S conformer 3, 2.57 kJ/mol
C 1.81 0.24 1.61
C 0.91 -0.43 0.90
C -0.40 0.15 0.47
C -0.55 0.26 -1.04
O -1.74 0.98 -1.28
S -0.55 -1.35 -1.89
H 1.63 1.26 1.93
H 2.75 -0.22 1.90
H 1.11 -1.45 0.59
H -0.52 1.16 0.87
H -1.24 -0.44 0.85
H 0.31 0.77 -1.46
H -1.93 0.93 -2.22
H -1.59 -1.85 -1.21

14
C=CC[C@H](O)S conformer 4, 4.03 kJ/mol
C 0.61 -0.62 -2.32
C 0.79 -0.04 -1.14
C 0.26 -0.58 0.15
C -0.64 0.43 0.86
O 0.04 1.61 1.19
S -1.33 -0.39 2.33
H 1.00 -0.20 -3.22
H 0.05 -1.55 -2.41
H 1.34 0.89 -1.07
H 1.08 -0.83 0.83
H -0.30 -1.50 -0.03
H -1.46 0.73 0.21
H 0.65 1.41 1.90
H -2.09 0.64 2.71